Geometry, computed (isolated molecules, Å, at the energy minimum)

25
C6H15NO2Si
H 1.900 -0.670 2.991
C 0.658 -0.318 0.574
H -1.570 -1.480 0.945
H 0.520 0.091 3.803
C -1.494 -1.037 -0.049
H 2.771 -0.505 0.874
H 1.620 0.632 -2.424
H -2.793 -0.024 -2.252
H 1.555 1.058 2.737
H -2.078 0.949 0.550
H 2.238 1.120 0.516
H 3.867 0.172 -1.753
H -0.576 0.725 -1.807
O 0.205 -0.261 1.853
H -3.244 1.545 -1.586
H 2.308 -1.639 -1.905
C 1.113 0.076 2.895
O -1.279 1.364 -1.974
H -1.810 -1.781 -0.781
N -0.112 -0.687 -0.367
C 2.070 0.069 0.264
Si 2.452 -0.217 -1.557
C -2.413 0.179 -0.148
H -3.418 -0.127 0.154
C -2.488 0.762 -1.550
SMILES: CO/C(C[SiH3])=N\CCCO

21
C5H12ClNOSi
O 1.657 0.305 -0.279
H -0.036 2.483 0.129
H -1.362 -3.079 0.208
N -0.359 -0.616 0.234
H -1.167 -2.541 1.884
H -0.211 1.953 -1.526
C 2.386 1.446 -0.714
H 3.426 1.137 -0.733
H 2.083 1.755 -1.713
H 2.270 2.279 -0.022
C 0.367 -1.836 0.544
C 0.308 0.390 -0.159
H 0.912 -2.201 -0.329
H -2.872 2.754 -0.580
C -0.642 -2.869 0.993
H 1.104 -1.666 1.332
C -0.405 1.662 -0.490
Cl 0.179 -4.403 1.390
Si -2.257 1.453 -0.227
H -2.813 0.427 -1.121
H -2.569 1.166 1.181
SMILES: CO/C(C[SiH3])=N\CCCl

24
C5H13NO3SSi
H -1.986 -2.307 1.367
C -0.829 -0.743 -0.434
H 1.766 0.162 -3.238
O 1.368 1.577 -0.464
N -1.023 -0.037 0.611
H 1.198 0.471 2.114
S 0.562 2.137 0.587
H -1.469 1.784 -0.442
H -0.241 -2.299 1.652
C -1.064 1.390 0.495
H -0.997 -3.700 0.842
H -1.630 1.818 1.321
C -1.025 -2.624 0.973
H 2.211 1.946 2.194
C 1.198 1.557 2.126
H 2.035 -1.087 -1.179
H -1.273 -0.855 -2.491
O -0.814 -2.083 -0.331
H 1.088 -2.133 -3.114
H -0.660 0.730 -1.982
O 0.377 3.557 0.665
H 0.583 1.947 2.932
Si 1.186 -0.868 -2.360
C -0.562 -0.341 -1.843
SMILES: CO/C(C[SiH3])=N/CS(C)(=O)=O

24
C5H13NO3SSi
H -2.313 1.362 -1.026
H 1.410 1.617 2.821
H 2.178 1.789 1.218
H 0.242 -0.989 -3.743
H -3.081 2.742 0.767
C -0.748 1.470 1.266
H -3.280 0.364 0.964
O 1.811 -0.288 -1.528
N -0.556 -0.675 0.240
H 2.865 0.682 2.420
C -0.006 0.205 0.982
S 1.086 -1.521 -1.655
C 0.224 -1.832 -0.114
O 1.775 -2.728 -2.009
H -0.796 -2.179 -2.908
H -0.853 -0.447 -2.432
H -0.420 -2.691 -0.291
O 1.202 -0.012 1.535
H -0.858 1.612 2.344
H 1.018 -2.101 0.584
H -0.177 2.328 0.902
C -0.231 -1.258 -2.801
Si -2.438 1.450 0.438
C 1.945 1.100 2.027
SMILES: CO/C(C[SiH3])=N\CS(C)(=O)=O

21
C4H13NOSi2
H -2.192 0.225 1.892
H -2.151 -1.235 -0.557
H 1.448 2.099 1.391
N 0.820 -0.286 -0.574
O -0.303 -0.504 1.405
C -1.555 -0.640 2.064
H 2.782 2.241 -0.600
H -2.185 0.505 -0.393
H 3.770 1.462 1.448
C -0.283 -0.374 0.049
H -2.073 -1.544 1.748
C 2.061 -0.302 0.185
H -2.506 -0.117 -3.244
C -1.562 -0.330 -0.725
H -0.436 -1.298 -3.077
H 1.998 -0.906 1.094
H -0.500 1.121 -2.847
Si 2.539 1.462 0.629
H -1.322 -0.710 3.121
Si -1.191 -0.146 -2.561
H 2.842 -0.722 -0.449
SMILES: CO/C(C[SiH3])=N\C[SiH3]

25
C8H13NOSSi
C 0.477 2.361 -0.468
H 0.987 -0.283 -1.696
H -0.801 0.687 -2.124
H 0.966 2.395 -1.431
C 0.109 2.874 1.758
H -1.684 -4.049 0.811
N -1.478 -0.680 -0.638
H -2.121 -2.363 1.219
H 2.456 -2.055 1.099
H 1.755 3.761 0.683
C -1.339 0.669 -1.171
C -1.811 -3.042 0.428
H 1.356 -2.006 -1.537
O -0.532 -2.667 -0.078
Si 2.068 -0.782 0.464
H -2.557 -3.020 -0.362
H -2.344 1.040 -1.367
H 0.202 3.290 2.746
C 0.953 -1.134 -1.020
C -0.450 -1.425 -0.600
H 1.379 0.068 1.451
C 0.902 3.101 0.671
S -1.149 1.768 1.404
C -0.628 1.592 -0.226
H 3.286 -0.099 -0.019
SMILES: CO/C(C[SiH3])=N/Cc1cccs1